Conformers (computed, isolated molecules, atoms numbered as in the SMILES, hydrogens last, ±0.1 kcal/mol):

C=C[C@H](OC/C=C\c1ccc(N)cc1)[S@@](C)=O:

conformer: shape, ΔE (kcal/mol)
- 1: C1-C2-C3-O4 -2°; C2-C3-O4-C5 147°; C3-O4-C5-C6 -75°; O4-C5-C6-C7 124°; C6-C7-C8-C9 40°, 0.00
- 2: C1-C2-C3-O4 -5°; C2-C3-O4-C5 146°; C3-O4-C5-C6 -69°; O4-C5-C6-C7 -83°; C6-C7-C8-C9 -155°, 0.51
- 3: C1-C2-C3-O4 1°; C2-C3-O4-C5 112°; C3-O4-C5-C6 63°; O4-C5-C6-C7 -143°; C6-C7-C8-C9 -36°, 0.79
- 4: C1-C2-C3-O4 -121°; C2-C3-O4-C5 77°; C3-O4-C5-C6 76°; O4-C5-C6-C7 -110°; C6-C7-C8-C9 -46°, 1.49
- 5: C1-C2-C3-O4 7°; C2-C3-O4-C5 86°; C3-O4-C5-C6 75°; O4-C5-C6-C7 -113°; C6-C7-C8-C9 133°, 1.65

C=C[C@H](OC/C=C/c1ccc(N)cc1)[N+](=O)[O-]:

- 1: C1-C2-C3-O4 -137°; C2-C3-O4-C5 176°; C3-O4-C5-C6 -63°; O4-C5-C6-C7 113°; C6-C7-C8-C9 175°, 0.00
- 2: C1-C2-C3-O4 -5°; C2-C3-O4-C5 156°; C3-O4-C5-C6 62°; O4-C5-C6-C7 -113°; C6-C7-C8-C9 -22°, 0.30
- 3: C1-C2-C3-O4 -4°; C2-C3-O4-C5 166°; C3-O4-C5-C6 174°; O4-C5-C6-C7 120°; C6-C7-C8-C9 177°, 0.81
- 4: C1-C2-C3-O4 131°; C2-C3-O4-C5 172°; C3-O4-C5-C6 -62°; O4-C5-C6-C7 115°; C6-C7-C8-C9 178°, 1.13
- 5: C1-C2-C3-O4 -136°; C2-C3-O4-C5 167°; C3-O4-C5-C6 -78°; O4-C5-C6-C7 -10°; C6-C7-C8-C9 -174°, 1.42

C=C[C@H](OC/C=C/c1ccc(OC)cc1)SC:

- 1: C1-C2-C3-O4 6°; C2-C3-O4-C5 170°; C3-O4-C5-C6 -64°; O4-C5-C6-C7 120°; C6-C7-C8-C9 8°, 0.00
- 2: C1-C2-C3-O4 3°; C2-C3-O4-C5 160°; C3-O4-C5-C6 -79°; O4-C5-C6-C7 -9°; C6-C7-C8-C9 -170°, 0.62
- 3: C1-C2-C3-O4 6°; C2-C3-O4-C5 163°; C3-O4-C5-C6 171°; O4-C5-C6-C7 120°; C6-C7-C8-C9 165°, 1.02
- 4: C1-C2-C3-O4 -132°; C2-C3-O4-C5 171°; C3-O4-C5-C6 -60°; O4-C5-C6-C7 118°; C6-C7-C8-C9 2°, 1.75
- 5: C1-C2-C3-O4 -123°; C2-C3-O4-C5 77°; C3-O4-C5-C6 71°; O4-C5-C6-C7 -121°; C6-C7-C8-C9 0°, 2.39

C=C[C@H](OC/C=C/c1ccccc1)C(=C)C:

- 1: C1-C2-C3-O4 -1°; C2-C3-O4-C5 161°; C3-O4-C5-C6 -81°; O4-C5-C6-C7 -7°; C6-C7-C8-C9 -13°, 0.00
- 2: C1-C2-C3-O4 -122°; C2-C3-O4-C5 69°; C3-O4-C5-C6 67°; O4-C5-C6-C7 -122°; C6-C7-C8-C9 -168°, 0.51
- 3: C1-C2-C3-O4 -130°; C2-C3-O4-C5 165°; C3-O4-C5-C6 -69°; O4-C5-C6-C7 121°; C6-C7-C8-C9 -14°, 0.68
- 4: C1-C2-C3-O4 -129°; C2-C3-O4-C5 161°; C3-O4-C5-C6 -79°; O4-C5-C6-C7 -7°; C6-C7-C8-C9 -167°, 0.90
- 5: C1-C2-C3-O4 -1°; C2-C3-O4-C5 136°; C3-O4-C5-C6 61°; O4-C5-C6-C7 -124°; C6-C7-C8-C9 162°, 1.08

C=C[C@H](OC/C=C/c1ccccc1)C(=O)O:

- 1: C1-C2-C3-O4 -6°; C2-C3-O4-C5 146°; C3-O4-C5-C6 -70°; O4-C5-C6-C7 122°; C6-C7-C8-C9 -169°; hydrogen bond O16-H···O4 1.95 Å, 0.00
- 2: C1-C2-C3-O4 6°; C2-C3-O4-C5 85°; C3-O4-C5-C6 -179°; O4-C5-C6-C7 118°; C6-C7-C8-C9 -18°; hydrogen bond O16-H···O4 1.89 Å, 0.37
- 3: C1-C2-C3-O4 -134°; C2-C3-O4-C5 162°; C3-O4-C5-C6 65°; O4-C5-C6-C7 -115°; C6-C7-C8-C9 -24°, 0.40
- 4: C1-C2-C3-O4 -119°; C2-C3-O4-C5 75°; C3-O4-C5-C6 -178°; O4-C5-C6-C7 -120°; C6-C7-C8-C9 5°; hydrogen bond O16-H···O4 1.87 Å, 0.74
- 5: C1-C2-C3-O4 2°; C2-C3-O4-C5 168°; C3-O4-C5-C6 -174°; O4-C5-C6-C7 1°; C6-C7-C8-C9 -165°, 1.15

C=C[C@H](OC/C=C\c1ccccc1)C(=O)O:

- 1: C1-C2-C3-O4 3°; C2-C3-O4-C5 87°; C3-O4-C5-C6 76°; O4-C5-C6-C7 -118°; C6-C7-C8-C9 134°; hydrogen bond O16-H···O4 1.89 Å, 0.00
- 2: C1-C2-C3-O4 1°; C2-C3-O4-C5 169°; C3-O4-C5-C6 -70°; O4-C5-C6-C7 109°; C6-C7-C8-C9 -130°, 0.39
- 3: C1-C2-C3-O4 1°; C2-C3-O4-C5 84°; C3-O4-C5-C6 153°; O4-C5-C6-C7 99°; C6-C7-C8-C9 -42°; hydrogen bond O16-H···O4 1.88 Å, 0.58
- 4: C1-C2-C3-O4 -115°; C2-C3-O4-C5 70°; C3-O4-C5-C6 64°; O4-C5-C6-C7 35°; C6-C7-C8-C9 -137°; hydrogen bond O16-H···O4 1.94 Å, 0.81
- 5: C1-C2-C3-O4 8°; C2-C3-O4-C5 83°; C3-O4-C5-C6 175°; O4-C5-C6-C7 7°; C6-C7-C8-C9 -111°; hydrogen bond O16-H···O4 1.94 Å, 2.07